Calculated bond lengths and angles (gas phase, atoms numbered as in the SMILES, hydrogens last)

**CO[C@H]1[C@H](N)CC[C@@H]1N[C@H](C)c1ccnnc1C(C)=O**

bond: length (Å)
- C1-O2: 1.414
- O2-C3: 1.417
- C3-C4: 1.545
- C4-N5: 1.464
- C4-C6: 1.530
- C6-C7: 1.523
- C7-C8: 1.526
- C8-N9: 1.450
- N9-C10: 1.454
- C10-C11: 1.523
- C10-C12: 1.523
- C12:C13: 1.381
- C13:C14: 1.391
- C14:N15: 1.330
- N15:N16: 1.330
- N16:C17: 1.334
- C17-C18: 1.505
- C18-C19: 1.498
- C18=O20: 1.214
- C8-C3: 1.545
- C17:C12: 1.406

angle: value (degrees)
- C1-O2-C3: 111.9
- O2-C3-C4: 113.4
- O2-C3-C8: 108.7
- C4-C3-C8: 106.4
- C3-C4-N5: 108.4
- C3-C4-C6: 104.5
- N5-C4-C6: 108.9
- C4-C6-C7: 103.5
- C6-C7-C8: 102.8
- C7-C8-N9: 112.0
- C7-C8-C3: 104.5
- N9-C8-C3: 118.7
- C8-N9-C10: 117.0
- N9-C10-C11: 109.7

**COC(=O)C[Si](C)(C)c1cc(Br)c2scnc2c1**

bond: length (Å)
- C1-O2: 1.432
- O2-C3: 1.345
- C3=O4: 1.208
- C3-C5: 1.491
- C5-Si6: 1.897
- Si6-C7: 1.863
- Si6-C8: 1.859
- Si6-C9: 1.873
- C9:C10: 1.413
- C10:C11: 1.381
- C11-Br12: 1.884
- C11:C13: 1.393
- C13:S14: 1.722
- S14:C15: 1.740
- C15:N16: 1.292
- N16:C17: 1.385
- C17:C18: 1.398
- C18:C9: 1.391
- C17:C13: 1.406

angle: value (degrees)
- C1-O2-C3: 114.4
- O2-C3-O4: 123.1
- O2-C3-C5: 111.6
- O4-C3-C5: 125.1
- C3-C5-Si6: 108.3
- C5-Si6-C7: 108.9
- C5-Si6-C8: 108.7
- C5-Si6-C9: 106.3
- C7-Si6-C8: 112.0
- C7-Si6-C9: 110.8
- C8-Si6-C9: 110.0
- Si6-C9-C10: 120.2
- Si6-C9-C18: 120.4
- C10-C9-C18: 119.2

**CC(=O)CCCCCCN**

bond: length (Å)
- C1-C2: 1.508
- C2=O3: 1.211
- C2-C4: 1.515
- C4-C5: 1.519
- C5-C6: 1.523
- C6-C7: 1.521
- C7-C8: 1.522
- C8-C9: 1.520
- C9-N10: 1.463

angle: value (degrees)
- C1-C2-O3: 121.7
- C1-C2-C4: 116.1
- O3-C2-C4: 122.2
- C2-C4-C5: 114.1
- C4-C5-C6: 112.8
- C5-C6-C7: 112.7
- C6-C7-C8: 112.4
- C7-C8-C9: 113.8
- C8-C9-N10: 110.6

**C[Si](C)(C)CCc1ccncc1**

bond: length (Å)
- C1-Si2: 1.870
- Si2-C3: 1.868
- Si2-C4: 1.870
- Si2-C5: 1.885
- C5-C6: 1.537
- C6-C7: 1.503
- C7:C8: 1.391
- C8:C9: 1.391
- C9:N10: 1.334
- N10:C11: 1.337
- C11:C12: 1.387
- C12:C7: 1.394

angle: value (degrees)
- C1-Si2-C3: 109.9
- C1-Si2-C4: 109.6
- C1-Si2-C5: 109.3
- C3-Si2-C4: 108.8
- C3-Si2-C5: 112.1
- C4-Si2-C5: 107.1
- Si2-C5-C6: 117.1
- C5-C6-C7: 112.9
- C6-C7-C8: 122.0
- C6-C7-C12: 121.2
- C8-C7-C12: 116.8
- C7-C8-C9: 119.6
- C8-C9-N10: 123.9
- C9-N10-C11: 116.4